Calculated reaction thermochemistry (gas phase, 298.15 K, from a machine-learned potential, ±0.04 eV):

reaction: heat of reaction (eV)
COC(Cc1ccc(C)cc1)=NCN + ClCl (chlorine) ⇌ COC(=NCN)C(Cl)c1ccc(C)cc1 + Cl (hydrogen chloride): -1.086
COC(Cc1ccc(C)cc1)=NCN + O[N+](=O)[O-] (nitric acid) ⇌ COC(Cc1ccc(C)cc1[N+](=O)[O-])=NCN + O (water): -1.240